## Isomers (computed, isolated molecules, 298.15 K, machine-learned potential, ±1 kJ/mol)

### C6H4F3N5O4

isomer: relative enthalpy (kJ/mol)
- NC(=O)c1nnn(/C(=N/O)C(=O)O)c1C(F)(F)F: 12
- NC(=O)c1nnn(/C(=N\O)C(=O)O)c1C(F)(F)F: 0

### C5H9NO2

- CC(=O)N/C=C(\C)O: 25
- CC(=O)N/C=C(/C)O: 0

### C8H9F3O3

- C=C(C)[C@@H](O)/C=C/C(=O)OC(F)(F)F: 0
- C=C(C)[C@@H](O)/C=C\C(=O)OC(F)(F)F: 8